**Enthalpies of homolysis, computed (gas phase, 298.15 K, some bonds left out, ±0.5 kcal/mol)**

CC(=C=O)[Si](C)(C)C

bond	radicals formed	enthalpy of homolysis (kcal/mol)
C-C	[CH3] (methyl radical) + C[Si](C)(C)[C]=C=O	87.0
C-H	[CH2]C(=C=O)[Si](C)(C)C + [H] (hydrogen atom)	90.9
C-Si	CC(=C=O)[Si](C)C + [CH3] (methyl radical)	94.0
C-Si	C[C]=C=O + C[Si](C)C	98.8
C-H	[CH2][Si](C)(C)C(C)=C=O + [H] (hydrogen atom)	101.2

CC(=C=O)c1cccs1

bond	radicals formed	enthalpy of homolysis (kcal/mol)
C-C	[CH3] (methyl radical) + O=C=[C]c1cccs1	79.1
C-H	[CH2]C(=C=O)c1cccs1 + [H] (hydrogen atom)	91.1
C-C	C[C]=C=O + [c]1cccs1	109.0
C-H	CC(=C=O)c1c[c]cs1 + [H] (hydrogen atom)	115.2
C-H	CC(=C=O)c1[c]ccs1 + [H] (hydrogen atom)	115.7
C-H	CC(=C=O)c1cc[c]s1 + [H] (hydrogen atom)	118.0

CC(=O)C(=C=O)CO

bond	radicals formed	enthalpy of homolysis (kcal/mol)
C-C	[CH3] (methyl radical) + O=[C]C(=C=O)CO	87.2
C-O	[CH2]C(=C=O)C(C)=O + [OH] (hydroxyl radical)	87.9
C-H	CC(=O)C(=C=O)[CH]O + [H] (hydrogen atom)	89.1
C-C	C[C]=O (acetyl radical) + O=C=[C]CO	92.6
C-C	CC(=O)[C]=C=O + [CH2]O	95.1
C-H	[CH2]C(=O)C(=C=O)CO + [H] (hydrogen atom)	97.1
O-H	CC(=O)C(=C=O)C[O] + [H] (hydrogen atom)	107.8

CC(=O)CC(F)=C=O

bond	radicals formed	enthalpy of homolysis (kcal/mol)
C-C	C[C]=O (acetyl radical) + [CH2]C(F)=C=O	59.7
C-H	CC(=O)[CH]C(F)=C=O + [H] (hydrogen atom)	81.7
C-C	[CH3] (methyl radical) + O=[C]CC(F)=C=O	85.6
C-C	[CH2]C(C)=O + O=C=[C]F	86.4
C-H	[CH2]C(=O)CC(F)=C=O + [H] (hydrogen atom)	96.3
C-F	CC(=O)C[C]=C=O + [F] (fluorine atom)	100.2

CC(=O)CCC=C=O

bond	radicals formed	enthalpy of homolysis (kcal/mol)
C-C	[CH2]C(C)=O + [CH2]C=C=O	73.4
C-C	C[C]=O (acetyl radical) + [CH2]CC=C=O	84.7
C-C	[CH3] (methyl radical) + O=[C]CCC=C=O	85.2
C-H	CC(=O)C[CH]C=C=O + [H] (hydrogen atom)	89.4
C-C	[CH2]CC(C)=O + [CH]=C=O	92.6
C-H	CC(=O)[CH]CC=C=O + [H] (hydrogen atom)	93.1
C-H	[CH2]C(=O)CCC=C=O + [H] (hydrogen atom)	96.4
C-H	CC(=O)CC[C]=C=O + [H] (hydrogen atom)	101.7

CC(=O)NC(C)=C=O

bond	radicals formed	enthalpy of homolysis (kcal/mol)
C-N	C[C]=O (acetyl radical) + CC([NH])=C=O	76.2
C-C	CC(=O)N[C]=C=O + [CH3] (methyl radical)	80.5
C-C	[CH3] (methyl radical) + CC(=C=O)N[C]=O	90.0
C-N	CC([NH])=O + C[C]=C=O	92.0
C-H	[CH2]C(=O)NC(C)=C=O + [H] (hydrogen atom)	100.1